Bonds broken and formed (computed, gas phase, 298.15 K, bond dissociation enthalpies in kJ/mol, machine-learned potential, ±2 kJ/mol):

[SiH3]C1=NNCC1 + C → C[SiH3] + C1=NNCC1
Broken: Si-C in [SiH3]C1=NNCC1 413.0, C-H in C 438.0
Formed: Si-C in C[SiH3] 371.7, C-H in C1=NNCC1 468.2
ΔH = 851.0 - 839.9 = 11.1 kJ/mol

CC(=O)NCC(O)C#N + O → N#CC(O)CO + CC(N)=O
Broken: C-N in CC(=O)NCC(O)C#N 421.4, O-H in O 496.4
Formed: C-O in N#CC(O)CO 407.3, N-H in CC(N)=O 466.9
ΔH = 917.8 - 874.2 = 43.6 kJ/mol

NC(O)C=CC=O + O → O=CO + C=CC(N)O
Broken: C-C in NC(O)C=CC=O 408.7, O-H in O 496.4
Formed: C-O in O=CO 456.8, C-H in C=CC(N)O 467.5
ΔH = 905.1 - 924.3 = -19.2 kJ/mol

C#CCCC(O)C#N + Cl → C#CCl + CCC(O)C#N
Broken: C-C in C#CCCC(O)C#N 524.5, Cl-H in Cl 431.1
Formed: C-Cl in C#CCl 458.6, C-H in CCC(O)C#N 424.4
ΔH = 955.6 - 883.0 = 72.6 kJ/mol